**Isomers, computed (isolated molecules, 298.15 K, ±0.01 eV)**

C13H16O:

isomer                    relative enthalpy (eV)
CC(C)c1cccc(/C=C/CC=O)c1  0.000
CC(C)c1cccc(/C=C\CC=O)c1  0.022

C8H16N6O:

isomer                                   relative enthalpy (eV)
CO[C@@H]1CCN[C@H](Cc2nn[nH]n2)[C@@H]1N   0.000
CO[C@@H]1CCN[C@H](Cc2nn[nH]n2)[C@H]1N    0.014
CO[C@@H]1CCN[C@@H](Cc2nn[nH]n2)[C@@H]1N  0.050
CO[C@@H]1CCN[C@@H](Cc2nn[nH]n2)[C@H]1N   0.068

C6H9ClO3:

isomer                       relative enthalpy (eV)
CC(=O)[C@@]1(O)CCO[C@H]1Cl   0.000
CC(=O)[C@@]1(O)CCO[C@@H]1Cl  0.022

C9H10N2O4:

isomer                             relative enthalpy (eV)
O=[N+]([O-])c1ccc(C/C(CO)=N\O)cc1  0.000
O=[N+]([O-])c1ccc(C/C(CO)=N/O)cc1  0.028

C7H14FN:

isomer                   relative enthalpy (eV)
CN(C)[C@@H]1CCC[C@H]1F   0.000
CN(C)[C@@H]1CCC[C@@H]1F  0.017

C4H5F4NO:

isomer               relative enthalpy (eV)
C/N=C(\F)COC(F)(F)F  0.000
C/N=C(/F)COC(F)(F)F  0.160